**Calculated electron affinities of radicals (isolated molecules, 298.15 K, machine-learned potential, ±0.02 eV)**

radical: anion; electron affinity (eV)
[CH2]C(=O)Oc1ccccc1: [CH2-]C(=O)Oc1ccccc1; 2.174
[CH2]C(=O)c1ccccc1: [CH2-]C(=O)c1ccccc1; 2.064